Vibrations (computed, gas phase, harmonic)

CC(=O)N[C@H]1CC[C@@H]2CCCC[C@H]21, C11H19NO

Frequencies (harmonic, cm-1): 38, 49, 64, 74, 123, 179, 192, 260, 284, 325, 334, 391, 399, 438, 448, 479, 538, 597, 609, 652, 732, 789, 799, 854, 860, 884, 914, 919, 948, 959, 988, 996, 1037, 1038, 1058, 1070, 1076, 1089, 1116, 1131, 1144, 1178, 1220, 1223, 1243, 1260, 1271, 1283, 1298, 1309, 1319, 1330, 1333, 1346, 1373, 1374, 1382, 1396, 1404, 1408, 1410, 1478, 1488, 1492, 1493, 1494, 1496, 1506, 1513, 1546, 1744, 2970, 2983, 3011, 3015, 3020, 3027, 3043, 3054, 3060, 3065, 3074, 3078, 3092, 3093, 3105, 3116, 3133, 3153, 3654
Zero-point energy: 761.0 kJ/mol
Entropy at 298.15 K (vibrations below 60 cm^-1 counted as 60): 471.2 J/(mol K)
Rotational constants (GHz): 1.189, 0.582, 0.460

C[S@](=O)C1=C[C@H](CO)C1, C6H10O2S

Frequencies (harmonic, cm-1): 55, 62, 128, 165, 180, 225, 270, 280, 330, 348, 384, 443, 522, 632, 690, 762, 869, 880, 904, 945, 967, 979, 993, 1048, 1097, 1114, 1139, 1155, 1177, 1203, 1243, 1279, 1328, 1330, 1388, 1425, 1452, 1471, 1474, 1513, 1622, 3014, 3044, 3061, 3072, 3098, 3132, 3151, 3161, 3218, 3823
Zero-point energy: 402.2 kJ/mol
Entropy at 298.15 K (vibrations below 60 cm^-1 counted as 60): 416.4 J/(mol K)
Rotational constants (GHz): 2.757, 0.803, 0.764

C[S@](=O)C1=C[C@@H](CO)C1, C6H10O2S

Frequencies (harmonic, cm-1): 55, 68, 131, 161, 165, 228, 274, 297, 317, 360, 385, 441, 526, 622, 690, 763, 870, 880, 904, 946, 967, 981, 994, 1050, 1093, 1117, 1140, 1156, 1178, 1202, 1242, 1279, 1327, 1329, 1387, 1425, 1454, 1472, 1474, 1513, 1621, 3012, 3044, 3062, 3068, 3097, 3133, 3151, 3161, 3215, 3820
Zero-point energy: 402.2 kJ/mol
Entropy at 298.15 K (vibrations below 60 cm^-1 counted as 60): 415.8 J/(mol K)
Rotational constants (GHz): 3.132, 0.754, 0.701